# Calculated bonds broken and formed (gas phase, 298.15 K, bond dissociation enthalpies in kcal/mol, from a machine-learned potential, ±0.6 kcal/mol)

O=C(CC(O)CCl)CC(F)(F)F + O -> OCC(O)CCl + O=CCC(F)(F)F; broken C-C in O=C(CC(O)CCl)CC(F)(F)F 85.9, O-H in O 118.6; formed C-O in OCC(O)CCl 96.2, C-H in O=CCC(F)(F)F 90.0; ΔH 204.5 - 186.2 = 18.3 kcal/mol

COCC1C=CC(P(C)C)C=C1 + N -> COCN + CP(C)C1C=CCC=C1; broken C-C in COCC1C=CC(P(C)C)C=C1 61.1, N-H in N 107.2; formed C-N in COCN 87.9, C-H in CP(C)C1C=CCC=C1 74.5; ΔH 168.3 - 162.4 = 5.9 kcal/mol

CC(=O)NC=C=CCl + F -> CF + O=CNC=C=CCl; broken C-C in CC(=O)NC=C=CCl 88.2, F-H in F 136.3; formed C-F in CF 110.3, C-H in O=CNC=C=CCl 94.5; ΔH 224.5 - 204.8 = 19.7 kcal/mol